Conformers (calculated, gas phase, atoms numbered as in the SMILES, hydrogens last, ±0.1 kcal/mol):

CC(C)COC(=O)OCC(F)F

| conformer | shape | energy above the lowest (kcal/mol) |
| --- | --- | --- |
| 1 | C1-C2-C4-O5 178°; C2-C4-O5-C6 -84°; C4-O5-C6-O7 -2°; O5-C6-O8-C9 178°; C6-O8-C9-C10 79° | 0.00 |
| 2 | C1-C2-C4-O5 -59°; C2-C4-O5-C6 -83°; C4-O5-C6-O7 -1°; O5-C6-O8-C9 -178°; C6-O8-C9-C10 -79° | 0.05 |
| 3 | C1-C2-C4-O5 62°; C2-C4-O5-C6 -180°; C4-O5-C6-O7 0°; O5-C6-O8-C9 178°; C6-O8-C9-C10 79° | 0.05 |
| 4 | C1-C2-C4-O5 63°; C2-C4-O5-C6 -179°; C4-O5-C6-O7 0°; O5-C6-O8-C9 -178°; C6-O8-C9-C10 -79° | 0.33 |
| 5 | C1-C2-C4-O5 176°; C2-C4-O5-C6 177°; C4-O5-C6-O7 0°; O5-C6-O8-C9 179°; C6-O8-C9-C10 177° | 0.59 |

CC(C)COC(=O)OCC(N)=O

| conformer | shape | energy above the lowest (kcal/mol) |
| --- | --- | --- |
| 1 | C1-C2-C4-O5 62°; C2-C4-O5-C6 179°; C4-O5-C6-O7 0°; O5-C6-O8-C9 180°; C6-O8-C9-C10 178° | 0.00 |
| 2 | C1-C2-C4-O5 60°; C2-C4-O5-C6 82°; C4-O5-C6-O7 1°; O5-C6-O8-C9 175°; C6-O8-C9-C10 -92° | 0.40 |
| 3 | C1-C2-C4-O5 177°; C2-C4-O5-C6 -179°; C4-O5-C6-O7 1°; O5-C6-O8-C9 177°; C6-O8-C9-C10 -89° | 0.58 |
| 4 | C1-C2-C4-O5 -63°; C2-C4-O5-C6 -104°; C4-O5-C6-O7 -3°; O5-C6-O8-C9 179°; C6-O8-C9-C10 177° | 0.58 |
| 5 | C1-C2-C4-O5 63°; C2-C4-O5-C6 -180°; C4-O5-C6-O7 0°; O5-C6-O8-C9 178°; C6-O8-C9-C10 -129° | 0.78 |

CC(C)COC(=O)OCC=O

| conformer | shape | energy above the lowest (kcal/mol) |
| --- | --- | --- |
| 1 | C1-C2-C4-O5 174°; C2-C4-O5-C6 177°; C4-O5-C6-O7 0°; O5-C6-O8-C9 -179°; C6-O8-C9-C10 -69° | 0.00 |
| 2 | C1-C2-C4-O5 -62°; C2-C4-O5-C6 180°; C4-O5-C6-O7 1°; O5-C6-O8-C9 175°; C6-O8-C9-C10 -74° | 0.03 |
| 3 | C1-C2-C4-O5 -61°; C2-C4-O5-C6 178°; C4-O5-C6-O7 -1°; O5-C6-O8-C9 -174°; C6-O8-C9-C10 74° | 0.05 |
| 4 | C1-C2-C4-O5 64°; C2-C4-O5-C6 -103°; C4-O5-C6-O7 -5°; O5-C6-O8-C9 -173°; C6-O8-C9-C10 74° | 0.06 |
| 5 | C1-C2-C4-O5 -63°; C2-C4-O5-C6 -179°; C4-O5-C6-O7 1°; O5-C6-O8-C9 174°; C6-O8-C9-C10 -73° | 0.30 |

CC(C)COC(=O)OCCCl

| conformer | shape | energy above the lowest (kcal/mol) |
| --- | --- | --- |
| 1 | C1-C2-C4-O5 58°; C2-C4-O5-C6 83°; C4-O5-C6-O7 2°; O5-C6-O8-C9 -180°; C6-O8-C9-C10 81° | 0.00 |
| 2 | C1-C2-C4-O5 61°; C2-C4-O5-C6 -179°; C4-O5-C6-O7 0°; O5-C6-O8-C9 179°; C6-O8-C9-C10 81° | 0.08 |
| 3 | C1-C2-C4-O5 -59°; C2-C4-O5-C6 -83°; C4-O5-C6-O7 -2°; O5-C6-O8-C9 179°; C6-O8-C9-C10 78° | 0.17 |
| 4 | C1-C2-C4-O5 62°; C2-C4-O5-C6 -178°; C4-O5-C6-O7 0°; O5-C6-O8-C9 -180°; C6-O8-C9-C10 78° | 0.28 |
| 5 | C1-C2-C4-O5 -62°; C2-C4-O5-C6 -179°; C4-O5-C6-O7 0°; O5-C6-O8-C9 -179°; C6-O8-C9-C10 -81° | 0.34 |

CC(C)COC(=O)OCCN

| conformer | shape | energy above the lowest (kcal/mol) |
| --- | --- | --- |
| 1 | C1-C2-C4-O5 -59°; C2-C4-O5-C6 -83°; C4-O5-C6-O7 -2°; O5-C6-O8-C9 178°; C6-O8-C9-C10 -180° | 0.00 |
| 2 | C1-C2-C4-O5 -62°; C2-C4-O5-C6 179°; C4-O5-C6-O7 0°; O5-C6-O8-C9 179°; C6-O8-C9-C10 180° | 0.09 |
| 3 | C1-C2-C4-O5 -176°; C2-C4-O5-C6 -179°; C4-O5-C6-O7 0°; O5-C6-O8-C9 179°; C6-O8-C9-C10 -178° | 0.24 |
| 4 | C1-C2-C4-O5 -63°; C2-C4-O5-C6 177°; C4-O5-C6-O7 0°; O5-C6-O8-C9 -178°; C6-O8-C9-C10 85° | 0.39 |
| 5 | C1-C2-C4-O5 -61°; C2-C4-O5-C6 179°; C4-O5-C6-O7 1°; O5-C6-O8-C9 178°; C6-O8-C9-C10 -85° | 0.39 |

CC(C)COC(=O)OCCc1ccccc1

| conformer | shape | energy above the lowest (kcal/mol) |
| --- | --- | --- |
| 1 | C1-C2-C4-O5 -62°; C2-C4-O5-C6 -83°; C4-O5-C6-O7 -5°; O5-C6-O8-C9 -174°; C6-O8-C9-C10 102° | 0.00 |
| 2 | C1-C2-C4-O5 63°; C2-C4-O5-C6 -180°; C4-O5-C6-O7 0°; O5-C6-O8-C9 -178°; C6-O8-C9-C10 81° | 1.12 |
| 3 | C1-C2-C4-O5 -59°; C2-C4-O5-C6 -84°; C4-O5-C6-O7 -2°; O5-C6-O8-C9 179°; C6-O8-C9-C10 180° | 1.33 |
| 4 | C1-C2-C4-O5 177°; C2-C4-O5-C6 -84°; C4-O5-C6-O7 -3°; O5-C6-O8-C9 177°; C6-O8-C9-C10 -80° | 1.43 |
| 5 | C1-C2-C4-O5 64°; C2-C4-O5-C6 -106°; C4-O5-C6-O7 -2°; O5-C6-O8-C9 178°; C6-O8-C9-C10 -81° | 1.48 |